Computed reaction energies (gas phase, 298.15 K, from a machine-learned potential, ±0.04 eV):

reaction	type	ΔH (eV)	ΔG (eV)
O=C(CCl)Nc1cccc([N+](=O)[O-])c1 + methane, C = CC(=O)Nc1cccc([N+](=O)[O-])c1 + chloromethane, CCl	exchange of groups with methane	0.105	0.018
O=C(CF)Nc1cccc(-c2ccccc2)c1 + nitric acid, O[N+](=O)[O-] = O=C(CF)Nc1cccc(-c2ccccc2)c1[N+](=O)[O-] + water, O	nitration of the aromatic ring with nitric acid	-1.083	-1.006
O=C(CF)Nc1cccc(C(=O)O)c1 + chlorine, ClCl = O=C(CF)Nc1cc(C(=O)O)ccc1Cl + hydrogen chloride, Cl	chlorination of the aromatic ring	-1.254	-1.226
O=C(CF)Nc1cccc(C2CC2)c1 + nitric acid, O[N+](=O)[O-] = O=C(CF)Nc1cccc(C2CC2)c1[N+](=O)[O-] + water, O	nitration of the aromatic ring with nitric acid	-1.151	-1.075
O=C(CF)Nc1cccc(CO)c1 + methane, C = CC(=O)Nc1cccc(CO)c1 + fluoromethane, CF	exchange of groups with methane	0.202	0.113
O=C(CF)Nc1cccc(Cc2ccccc2)c1 + chlorine, ClCl = O=C(Nc1cccc(Cc2ccccc2)c1)C(F)Cl + hydrogen chloride, Cl	chlorination of a saturated carbon	-1.163	-1.124
O=C(CF)Nc1cccc(Cl)c1 + methane, C = CC(=O)Nc1cccc(Cl)c1 + fluoromethane, CF	exchange of groups with methane	0.196	0.108
O=C(CF)Nc1cccc(O)c1 + chlorine, ClCl = O=C(CF)Nc1cc(O)ccc1Cl + hydrogen chloride, Cl	chlorination of the aromatic ring	-1.270	-1.242
O=C(CO)Nc1cccc(Br)c1 + chlorine, ClCl = O=C(CO)Nc1cc(Br)ccc1Cl + hydrogen chloride, Cl	chlorination of the aromatic ring	-1.268	-1.225
O=C(CO)Nc1cccc(C(=O)O)c1 + nitric acid, O[N+](=O)[O-] = O=C(CO)Nc1ccc([N+](=O)[O-])c(C(=O)O)c1 + water, O	nitration of the aromatic ring with nitric acid	-1.010	-0.958
O=C(CO)Nc1cccc(C2CC2)c1 + nitric acid, O[N+](=O)[O-] = O=C(CO)Nc1cccc(C2CC2)c1[N+](=O)[O-] + water, O	nitration of the aromatic ring with nitric acid	-1.168	-1.081
O=C(CO)Nc1cccc(Cc2ccccc2)c1 = O=CC(=O)Nc1cccc(Cc2ccccc2)c1 + hydrogen, [H][H]	loss of hydrogen from the alcohol	0.877	0.516